Bond strengths, computed (gas phase, 298.15 K, from a machine-learned potential, ±0.6 kcal/mol)

**O=c1cc(C(F)F)oc2ccccc12**

| bond | radicals formed | bond dissociation enthalpy (kcal/mol) |
| --- | --- | --- |
| C-H | O=c1cc([C](F)F)oc2ccccc12 + [H] | 94.1 |
| C-C | O=c1c[c]oc2ccccc12 + F[CH]F | 103.8 |
| C-F | O=c1cc([CH]F)oc2ccccc12 + [F] | 106.1 |
| C-H | O=c1cc(C(F)F)oc2c[c]ccc12 + [H] | 113.2 |
| C-H | O=c1cc(C(F)F)oc2cc[c]cc12 + [H] | 113.7 |
| C-H | O=c1cc(C(F)F)oc2[c]cccc12 + [H] | 115.4 |
| C-H | O=c1cc(C(F)F)oc2ccc[c]c12 + [H] | 115.5 |
| C-H | O=c1[c]c(C(F)F)oc2ccccc12 + [H] | 117.4 |

**O=c1cc(C2CCC2)oc2ccccc12**

| bond | radicals formed | bond dissociation enthalpy (kcal/mol) |
| --- | --- | --- |
| C-H | O=c1cc([C]2CCC2)oc2ccccc12 + [H] | 86.9 |
| C-H | O=c1cc(C2C[CH]C2)oc2ccccc12 + [H] | 100.3 |
| C-H | O=c1cc(C2[CH]CC2)oc2ccccc12 + [H] | 100.9 |
| C-C | O=c1c[c]oc2ccccc12 + [CH]1CCC1 | 107.7 |
| C-H | O=c1cc(C2CCC2)oc2c[c]ccc12 + [H] | 113.0 |
| C-H | O=c1cc(C2CCC2)oc2cc[c]cc12 + [H] | 113.5 |
| C-H | O=c1cc(C2CCC2)oc2[c]cccc12 + [H] | 115.0 |
| C-H | O=c1cc(C2CCC2)oc2ccc[c]c12 + [H] | 115.3 |
| C-H | O=c1[c]c(C2CCC2)oc2ccccc12 + [H] | 116.4 |

**O=c1cc(C2CO2)oc2ccccc12**

| bond | radicals formed | bond dissociation enthalpy (kcal/mol) |
| --- | --- | --- |
| C-H | O=c1cc([C]2CO2)oc2ccccc12 + [H] | 97.3 |
| C-H | O=c1cc(C2[CH]O2)oc2ccccc12 + [H] | 104.5 |
| C-C | O=c1c[c]oc2ccccc12 + [CH]1CO1 | 110.2 |
| C-H | O=c1cc(C2CO2)oc2c[c]ccc12 + [H] | 113.1 |
| C-H | O=c1cc(C2CO2)oc2cc[c]cc12 + [H] | 113.6 |
| C-H | O=c1cc(C2CO2)oc2[c]cccc12 + [H] | 115.2 |
| C-H | O=c1cc(C2CO2)oc2ccc[c]c12 + [H] | 115.4 |
| C-H | O=c1[c]c(C2CO2)oc2ccccc12 + [H] | 118.0 |